## Computed bond lengths and angles (gas phase, atoms numbered as in the SMILES, hydrogens last)

### C#C[C@H](C#N)CC

| bond | length (Å) |
| --- | --- |
| C1#C2 | 1.203 |
| C2-C3 | 1.466 |
| C3-C4 | 1.472 |
| C4#N5 | 1.156 |
| C3-C6 | 1.542 |
| C6-C7 | 1.519 |

| angle | value (degrees) |
| --- | --- |
| C1-C2-C3 | 178.4 |
| C2-C3-C4 | 110.7 |
| C2-C3-C6 | 112.1 |
| C4-C3-C6 | 110.3 |
| C3-C4-N5 | 177.7 |
| C3-C6-C7 | 113.1 |

### C#C[C@H](C#N)CC(=C)C

| bond | length (Å) |
| --- | --- |
| C1#C2 | 1.203 |
| C2-C3 | 1.464 |
| C3-C4 | 1.471 |
| C4#N5 | 1.156 |
| C3-C6 | 1.548 |
| C6-C7 | 1.502 |
| C7=C8 | 1.333 |
| C7-C9 | 1.500 |

| angle | value (degrees) |
| --- | --- |
| C1-C2-C3 | 178.0 |
| C2-C3-C4 | 110.6 |
| C2-C3-C6 | 111.1 |
| C4-C3-C6 | 110.3 |
| C3-C4-N5 | 178.5 |
| C3-C6-C7 | 112.7 |
| C6-C7-C8 | 120.8 |
| C6-C7-C9 | 116.8 |
| C8-C7-C9 | 122.4 |

### C#C[C@H](C#N)CC1CC1

| bond | length (Å) |
| --- | --- |
| C1#C2 | 1.203 |
| C2-C3 | 1.465 |
| C3-C4 | 1.471 |
| C4#N5 | 1.156 |
| C3-C6 | 1.542 |
| C6-C7 | 1.502 |
| C7-C8 | 1.503 |
| C8-C9 | 1.505 |
| C9-C7 | 1.499 |

| angle | value (degrees) |
| --- | --- |
| C1-C2-C3 | 178.1 |
| C2-C3-C4 | 110.7 |
| C2-C3-C6 | 111.9 |
| C4-C3-C6 | 110.2 |
| C3-C4-N5 | 177.6 |
| C3-C6-C7 | 111.9 |
| C6-C7-C8 | 118.7 |
| C6-C7-C9 | 119.2 |
| C8-C7-C9 | 60.2 |
| C7-C8-C9 | 59.8 |
| C8-C9-C7 | 60.0 |